**Reaction enthalpies from bond strengths, computed (isolated molecules, 298.15 K, bond dissociation enthalpies in kcal/mol, ±0.5 kcal/mol)**

O=[N+]([O-])COCBr + OO (hydrogen peroxide) → OCBr + O=[N+]([O-])COO
Broken: C-O in O=[N+]([O-])COCBr 86.8, O-O in OO (hydrogen peroxide) 50.1
Formed: C-O in OCBr 95.0, O-O in O=[N+]([O-])COO 46.4
ΔH = 136.9 - 141.4 = -4.5 kcal/mol

O=[N+]([O-])COCCO + C (methane) → CC(O)COC[N+](=O)[O-] + [H][H] (hydrogen)
Broken: C-H in O=[N+]([O-])COCCO 94.3, C-H in C (methane) 104.7
Formed: C-C in CC(O)COC[N+](=O)[O-] 86.8, H-H in [H][H] (hydrogen) 104.1
ΔH = 199.0 - 190.9 = 8.1 kcal/mol

O=[N+]([O-])COCCl + BrBr (bromine) → Br (hydrogen bromide) + O=[N+]([O-])COC(Cl)Br
Broken: H-C in O=[N+]([O-])COCCl 98.5, Br-Br in BrBr (bromine) 46.0
Formed: H-Br in Br (hydrogen bromide) 87.2, C-Br in O=[N+]([O-])COC(Cl)Br 63.6
ΔH = 144.5 - 150.8 = -6.3 kcal/mol